## Computed vibrations (gas phase, harmonic)

### COC(=O)c1nc([N+](=O)[O-])cs1, C5H4N2O4S

Harmonic vibrations (cm^-1): 44, 59, 98, 103, 149, 178, 228, 251, 303, 328, 387, 450, 502, 562, 618, 700, 758, 774, 807, 826, 828, 894, 957, 982, 1112, 1144, 1185, 1225, 1347, 1357, 1393, 1476, 1498, 1498, 1506, 1542, 1612, 1776, 3072, 3157, 3194, 3279
Zero-point energy: 63.1 kcal/mol
Entropy at 298.15 K (vibrations below 60 cm^-1 counted as 60): 441.3 J/(mol K)
Rotational constants (GHz): 1.670, 0.498, 0.385

### C=C(CN)CO/C=C\Cl, C6H10ClNO

Harmonic vibrations (cm^-1): 22, 34, 88, 104, 139, 243, 249, 303, 341, 396, 458, 509, 564, 700, 712, 742, 797, 832, 872, 890, 939, 946, 1004, 1011, 1071, 1076, 1158, 1181, 1249, 1276, 1317, 1336, 1369, 1412, 1423, 1454, 1505, 1514, 1656, 1701, 1715, 3009, 3038, 3059, 3092, 3148, 3166, 3243, 3254, 3506, 3594
Zero-point energy: 97.8 kcal/mol
Entropy at 298.15 K (vibrations below 60 cm^-1 counted as 60): 423.8 J/(mol K)
Rotational constants (GHz): 3.644, 0.544, 0.525

### C[C@H](F)O[C@]1(C(=O)S[C@H](O)C(N)=O)Cc2nc(/C=N/O)oc21, C11H12FN3O6S

Harmonic vibrations (cm^-1): 17, 25, 41, 52, 61, 69, 80, 92, 116, 130, 148, 150, 175, 198, 230, 234, 250, 276, 290, 314, 326, 355, 357, 395, 414, 420, 435, 450, 457, 467, 525, 548, 580, 583, 609, 610, 649, 672, 695, 710, 733, 750, 820, 839, 867, 878, 886, 920, 931, 946, 954, 971, 1018, 1048, 1088, 1112, 1131, 1137, 1144, 1163, 1183, 1209, 1234, 1246, 1266, 1279, 1288, 1360, 1376, 1385, 1397, 1408, 1415, 1452, 1476, 1479, 1493, 1496, 1557, 1630, 1677, 1684, 1700, 1771, 3065, 3088, 3098, 3099, 3156, 3158, 3166, 3172, 3552, 3628, 3709, 3833
Zero-point energy: 152.6 kcal/mol
Entropy at 298.15 K (vibrations below 60 cm^-1 counted as 60): 648.2 J/(mol K)
Rotational constants (GHz): 0.245, 0.210, 0.132

### C[C@H](F)O[C@]1(C(=O)S[C@H](O)C(N)=O)Cc2nc(/C=N\O)oc21, C11H12FN3O6S

Harmonic vibrations (cm^-1): 18, 25, 40, 44, 54, 64, 84, 94, 116, 124, 136, 163, 186, 199, 229, 238, 258, 279, 297, 307, 316, 345, 365, 405, 420, 440, 452, 468, 489, 526, 550, 556, 582, 589, 610, 611, 666, 673, 696, 712, 737, 774, 820, 842, 862, 878, 881, 902, 921, 932, 954, 964, 972, 1050, 1090, 1115, 1131, 1138, 1145, 1162, 1184, 1210, 1234, 1245, 1272, 1288, 1326, 1364, 1375, 1382, 1385, 1402, 1410, 1452, 1476, 1478, 1493, 1496, 1508, 1630, 1678, 1695, 1700, 1772, 3064, 3087, 3096, 3097, 3156, 3158, 3164, 3221, 3551, 3626, 3708, 3833
Zero-point energy: 152.8 kcal/mol
Entropy at 298.15 K (vibrations below 60 cm^-1 counted as 60): 645.1 J/(mol K)
Rotational constants (GHz): 0.244, 0.228, 0.142

### C[C@H](F)O[C@]1(C(=O)S[C@@H](O)C(N)=O)Cc2nc(/C=N/O)oc21, C11H12FN3O6S

Harmonic vibrations (cm^-1): 16, 23, 32, 46, 52, 62, 68, 81, 92, 115, 140, 152, 163, 201, 214, 226, 266, 289, 296, 306, 313, 341, 369, 376, 392, 412, 433, 448, 470, 510, 522, 545, 565, 600, 602, 611, 655, 674, 681, 696, 734, 758, 802, 822, 868, 882, 896, 923, 933, 947, 951, 997, 1016, 1060, 1086, 1102, 1115, 1119, 1152, 1174, 1186, 1208, 1218, 1234, 1265, 1276, 1284, 1359, 1361, 1382, 1395, 1401, 1416, 1447, 1452, 1476, 1493, 1497, 1556, 1611, 1670, 1681, 1692, 1776, 3050, 3064, 3065, 3084, 3153, 3156, 3159, 3172, 3606, 3727, 3748, 3834
Zero-point energy: 152.3 kcal/mol
Entropy at 298.15 K (vibrations below 60 cm^-1 counted as 60): 655.9 J/(mol K)
Rotational constants (GHz): 0.418, 0.137, 0.121

### C[C@H](F)O[C@]1(C(=O)S[C@@H](O)C(N)=O)Cc2nc(/C=N\O)oc21, C11H12FN3O6S

Harmonic vibrations (cm^-1): 18, 21, 32, 43, 49, 62, 76, 95, 113, 120, 148, 157, 167, 210, 221, 235, 255, 270, 287, 307, 316, 342, 360, 390, 412, 438, 449, 464, 500, 532, 549, 556, 580, 603, 614, 631, 671, 675, 700, 711, 738, 775, 822, 837, 858, 879, 886, 901, 928, 940, 959, 964, 974, 1054, 1088, 1115, 1130, 1134, 1144, 1179, 1186, 1210, 1229, 1244, 1260, 1288, 1325, 1364, 1378, 1384, 1387, 1394, 1404, 1451, 1477, 1477, 1493, 1497, 1507, 1629, 1680, 1695, 1717, 1769, 3041, 3066, 3080, 3097, 3150, 3156, 3160, 3221, 3546, 3635, 3709, 3832
Zero-point energy: 152.7 kcal/mol
Entropy at 298.15 K (vibrations below 60 cm^-1 counted as 60): 647.1 J/(mol K)
Rotational constants (GHz): 0.306, 0.198, 0.151